**Conformers, computed (isolated molecules, atoms numbered as in the SMILES, hydrogens last, from a machine-learned potential, ±0.4 kJ/mol)**

**CN(C)/C=C\C=O**

conformer: shape, relative energy (kJ/mol)
1: C1-N2-C4-C5 16°; C4-C5-C6-O7 9°, 0.0
2: C1-N2-C4-C5 -162°; C4-C5-C6-O7 -179°, 2.4

**CN(C)/C=C/C=[N+]=[N-]**

1: C1-N2-C4-C5 143°; C4-C5-C6-N7 180°, 0.0
2: C1-N2-C4-C5 144°; C4-C5-C6-N7 0°, 0.9